## Isomers of C9H8F3NO3S (calculated, gas phase, 298.15 K, from a machine-learned potential, ±3 kJ/mol)

{"isomer": "C[S@](=O)N(C(=O)O)c1ccc(C(F)(F)F)cc1", "relative_enthalpy_kj_per_mol": 0}
{"isomer": "O=Cc1cccc(S(=O)(=O)NCC(F)(F)F)c1", "relative_enthalpy_kj_per_mol": 47}
{"isomer": "O=CCNS(=O)(=O)c1cccc(C(F)(F)F)c1", "relative_enthalpy_kj_per_mol": 60}
{"isomer": "CC(=O)c1cc(NO)cc(S)c1OC(F)(F)F", "relative_enthalpy_kj_per_mol": 167}
{"isomer": "O=[N+]([O-])c1ccc(CSCOC(F)(F)F)cc1", "relative_enthalpy_kj_per_mol": 265}